## Bonds broken and formed, computed (isolated molecules, 298.15 K, bond dissociation enthalpies in kJ/mol, from a machine-learned potential, ±3 kJ/mol)

C#CCOc1cccc(C(N)=O)c1 + ClCl (chlorine) -> C#CCOc1cccc(C(N)=O)c1Cl + Cl (hydrogen chloride): ΔH -102 kJ/mol
  broken: C-H in C#CCOc1cccc(C(N)=O)c1 464, Cl-Cl in ClCl (chlorine) 242
  formed: C-Cl in C#CCOc1cccc(C(N)=O)c1Cl 377, H-Cl in Cl (hydrogen chloride) 431

C#CCOc1cccc(C=C)c1 + N (ammonia) -> C=CN + C#CCOc1ccccc1: ΔH 36 kJ/mol
  broken: C-C in C#CCOc1cccc(C=C)c1 485, N-H in N (ammonia) 449
  formed: C-N in C=CN 427, C-H in C#CCOc1ccccc1 471

C#CCOc1cccc(Cc2ccccc2)c1 + CCl (chloromethane) -> C#CCOc1cccc(CC)c1 + Clc1ccccc1 (chlorobenzene): ΔH 3 kJ/mol
  broken: C-C in C#CCOc1cccc(Cc2ccccc2)c1 382, C-Cl in CCl (chloromethane) 350
  formed: C-C in C#CCOc1cccc(CC)c1 324, C-Cl in Clc1ccccc1 (chlorobenzene) 405